## Acidities, computed (isolated molecules, 298.15 K, machine-learned potential, ±0.5 kcal/mol)

### C=COC(C=CNC(C)=O)c1ccc(C)cc1

ion formed: atom, deprotonation enthalpy (kcal/mol)
C=COC(C=C[N-]C(C)=O)c1ccc(C)cc1: N, 347.2
C=COC(C=CNC([CH2-])=O)c1ccc(C)cc1: C, 364.5

### CC(=O)OCOCO

[CH2-]C(=O)OCOCO: C, 356.6
CC(=O)OCOC[O-]: O, 358.3

### C#CCC(C)C[N+](=O)[O-]

C#CCC(C)[CH-][N+](=O)[O-]: C, 351.1
[C-]#CCC(C)C[N+](=O)[O-]: C, 369.8

### CC(=O)NCNC(=O)NCC(F)(F)F

CC(=O)[N-]CNC(=O)NCC(F)(F)F: N, 340.0
CC(=O)NCNC(=O)[N-]CC(F)(F)F: N, 342.8
CC(=O)NC[N-]C(=O)NCC(F)(F)F: N, 344.7
[CH2-]C(=O)NCNC(=O)NCC(F)(F)F: C, 358.8

### NS(=O)(=O)C(S)C(=O)N(C=CF)c1nncn1C(F)(F)F

NS(=O)(=O)C([S-])C(=O)N(C=CF)c1nncn1C(F)(F)F: S, 322.6
[NH-]S(=O)(=O)C(S)C(=O)N(C=CF)c1nncn1C(F)(F)F: N, 328.6
NS(=O)(=O)[C-](S)C(=O)N(C=CF)c1nncn1C(F)(F)F: C, 329.3

### C#CC1CCCC(CC)O1

[C-]#CC1CCCC(CC)O1: C, 373.2